Computed interaction energies (isolated molecules, molecules kept rigid in the shapes that they have in contact, zero with the same shapes far apart, ±0.4 kJ/mol):

**C/N=C/C(C)=O and CC(C)=O, O···C**

| distance (Å) | interaction energy (kJ/mol) |
| --- | --- |
| 2.71 | -15.1 |
| 2.91 | -22.3 |
| 3.11 | -24.0 |
| 3.31 | -22.9 |
| 3.51 | -20.6 |
| 3.81 | -16.7 |
| 4.11 | -13.3 |
| 4.61 | -9.0 |
| 5.11 | -6.2 |
| 6.11 | -3.3 |
| 7.11 | -2.0 |
| 9.11 | -0.9 |

**CC(=O)/C=C/S and c1ccoc1, S···C**

| distance (Å) | interaction energy (kJ/mol) |
| --- | --- |
| 3.55 | -10.3 |
| 3.75 | -16.3 |
| 3.95 | -17.7 |
| 4.15 | -16.8 |
| 4.35 | -15.0 |
| 4.65 | -11.9 |
| 4.95 | -9.2 |
| 5.45 | -5.8 |
| 5.95 | -3.7 |
| 6.95 | -1.6 |
| 7.95 | -0.8 |
| 9.95 | -0.2 |

**C[S@@](=O)CO and NC=O, O···H**

| distance (Å) | interaction energy (kJ/mol) |
| --- | --- |
| 1.55 | -12.4 |
| 1.75 | -28.2 |
| 1.95 | -31.6 |
| 2.15 | -29.7 |
| 2.35 | -26.1 |
| 2.65 | -20.3 |
| 2.95 | -15.4 |
| 3.45 | -9.9 |
| 3.95 | -6.5 |
| 4.95 | -3.2 |
| 5.95 | -1.8 |
| 7.95 | -0.8 |

**COCCl and C#N, O···H**

| distance (Å) | interaction energy (kJ/mol) |
| --- | --- |
| 1.65 | -6.0 |
| 1.85 | -16.4 |
| 2.05 | -18.6 |
| 2.25 | -17.5 |
| 2.45 | -15.2 |
| 2.75 | -11.6 |
| 3.05 | -8.7 |
| 3.55 | -5.5 |
| 4.05 | -3.6 |
| 5.05 | -1.8 |
| 6.05 | -1.0 |
| 8.05 | -0.4 |

**N=C=NCCF and C#N, C···C**

| distance (Å) | interaction energy (kJ/mol) |
| --- | --- |
| 2.76 | -11.1 |
| 2.96 | -20.0 |
| 3.16 | -22.0 |
| 3.36 | -20.8 |
| 3.56 | -18.5 |
| 3.86 | -14.8 |
| 4.16 | -11.6 |
| 4.66 | -7.8 |
| 5.16 | -5.4 |
| 6.16 | -2.8 |
| 7.16 | -1.7 |
| 9.16 | -0.8 |

**O=C(F)CCCl and COC=O, C···O**

| distance (Å) | interaction energy (kJ/mol) |
| --- | --- |
| 2.48 | -11.6 |
| 2.68 | -21.5 |
| 2.88 | -23.7 |
| 3.08 | -22.5 |
| 3.28 | -20.0 |
| 3.58 | -15.9 |
| 3.88 | -12.3 |
| 4.38 | -8.1 |
| 4.88 | -5.5 |
| 5.88 | -2.8 |
| 6.88 | -1.7 |
| 8.88 | -0.7 |